# Electron affinities of radicals (calculated, gas phase, 298.15 K, from a machine-learned potential, ±0.5 kcal/mol)

radical: anion, electron affinity (kcal/mol)
- [O]c1cc(S)ccc1F: [O-]c1cc(S)ccc1F, 61.7
- Oc1cc([S])ccc1F: Oc1cc([S-])ccc1F, 56.7
- [C]#Cc1cc(Cl)on1: [C-]#Cc1cc(Cl)on1, 87.6
- [O]c1ccncc1: [O-]c1ccncc1, 68.5
- [C]#CCC1CC1C=C: [C-]#CCC1CC1C=C, 70.4